Bonds broken and formed, calculated (gas phase, 298.15 K, bond dissociation enthalpies in kcal/mol, machine-learned potential, ±0.5 kcal/mol):

C=CC1CCC(C(N)=O)CC1 + F → NF + C=CC1CCC(C=O)CC1
Broken: N-C in C=CC1CCC(C(N)=O)CC1 98.3, F-H in F 136.3
Formed: N-F in NF 69.7, C-H in C=CC1CCC(C=O)CC1 89.2
ΔH = 234.6 - 158.9 = 75.7 kcal/mol